Effects of one substituent, calculated (gas phase, 298.15 K, ±2 kJ/mol):

**Bond dissociation enthalpy**

substituent,molecule,product,bond dissociation enthalpy (kJ/mol)
ethynyl,C#CC(CN)CC#N,C#CC([CH2])CC#N + [NH2],367.0
H,N#CCCCN,[CH2]CCC#N + [NH2],363.1
dimethylphosphino,CP(C)C(CN)CC#N,[CH2]C(CC#N)P(C)C + [NH2],352.1
amino,N#CCC(N)CN,[CH2]C(N)CC#N + [NH2],366.0
hydroxy,N#CCC(O)CN,[CH2]C(O)CC#N + [NH2],374.1
4-nitrophenyl,N#CCC(CN)c1ccc([N+](=O)[O-])cc1,[CH2]C(CC#N)c1ccc([N+](=O)[O-])cc1 + [NH2],365.4
4-pyridyl,N#CCC(CN)c1ccncc1,[CH2]C(CC#N)c1ccncc1 + [NH2],365.5

substituent,molecule,product,bond dissociation enthalpy (kJ/mol)
hydroxymethyl,COP(OC)OCCO,C[O] + CO[P]OCCO,400.9
benzyl,COP(OC)OCCc1ccccc1,C[O] + CO[P]OCCc1ccccc1,398.1
acetoxy,COP(OC)OCOC(C)=O,C[O] + CO[P]OCOC(C)=O,398.5
cyclopropyl,COP(OC)OCC1CC1,C[O] + CO[P]OCC1CC1,397.2
trifluoromethoxy,COP(OC)OCOC(F)(F)F,C[O] + CO[P]OCOC(F)(F)F,402.3
H,COP(OC)OC,C[O] + CO[P]OC,398.2
phenoxy,COP(OC)OCOc1ccccc1,C[O] + CO[P]OCOc1ccccc1,399.5
4-cyanophenyl,COP(OC)OCc1ccc(C#N)cc1,C[O] + CO[P]OCc1ccc(C#N)cc1,399.2
formyl,COP(OC)OCC=O,C[O] + CO[P]OCC=O,401.4
trifluoromethyl,COP(OC)OCC(F)(F)F,C[O] + CO[P]OCC(F)(F)F,402.6
carboxy,COP(OC)OCC(=O)O,C[O] + CO[P]OCC(=O)O,401.0
methoxy,COCOP(OC)OC,COCO[P]OC + C[O],399.6
hydroxy,COP(OC)OCO,C[O] + CO[P]OCO,398.5
silyl,COP(OC)OC[SiH3],C[O] + CO[P]OC[SiH3],398.1
acetyl,COP(OC)OCC(C)=O,C[O] + CO[P]OCC(C)=O,401.7
2-oxopropyl,COP(OC)OCCC(C)=O,C[O] + CO[P]OCCC(C)=O,396.6
dimethylamino,COP(OC)OCN(C)C,C[O] + CO[P]OCN(C)C,398.1
difluoromethyl,COP(OC)OCC(F)F,C[O] + CO[P]OCC(F)F,399.8
vinyl,C=CCOP(OC)OC,C=CCO[P]OC + C[O],399.6
oxiranyl,COP(OC)OCC1CO1,C[O] + CO[P]OCC1CO1,402.1

**Proton affinity**

substituent,molecule,product,proton affinity (kJ/mol)
amino,CC(C)N1CCN(N)CC1,CC(C)N1CC[NH+](N)CC1,950.4
ethyl,CCN1CCN(C(C)C)CC1,CC[NH+]1CCN(C(C)C)CC1,981.9
methoxy,CON1CCN(C(C)C)CC1,CO[NH+]1CCN(C(C)C)CC1,936.2
tert-butyl,CC(C)N1CCN(C(C)(C)C)CC1,CC(C)N1CC[NH+](C(C)(C)C)CC1,998.3
trifluoromethyl,CC(C)N1CCN(C(F)(F)F)CC1,CC(C)N1CC[NH+](C(F)(F)F)CC1,873.0
fluoro,CC(C)N1CCN(F)CC1,CC(C)N1CC[NH+](F)CC1,887.6
methyl,CC(C)N1CCN(C)CC1,CC(C)N1CC[NH+](C)CC1,972.4
bromo,CC(C)N1CCN(Br)CC1,CC(C)N1CC[NH+](Br)CC1,913.1
dimethylamino,CC(C)N1CCN(N(C)C)CC1,CC(C)N1CC[NH+](N(C)C)CC1,994.1
ethynyl,C#CN1CCN(C(C)C)CC1,C#C[NH+]1CCN(C(C)C)CC1,897.4
aminomethyl,CC(C)N1CCN(CN)CC1,CC(C)N1CC[NH+](CN)CC1,987.0
chloro,CC(C)N1CCN(Cl)CC1,CC(C)N1CC[NH+](Cl)CC1,900.1
hydroxymethyl,CC(C)N1CCN(CO)CC1,CC(C)N1CC[NH+](CO)CC1,958.9
hydroxy,CC(C)N1CCN(O)CC1,CC(C)N1CC[NH+](O)CC1,921.8
mercapto,CC(C)N1CCN(S)CC1,CC(C)N1CC[NH+](S)CC1,912.7
acetamido,CC(=O)NN1CCN(C(C)C)CC1,CC(=O)N[NH+]1CCN(C(C)C)CC1,950.8
vinyl,C=CN1CCN(C(C)C)CC1,C=C[NH+]1CCN(C(C)C)CC1,942.0
acetoxy,CC(=O)ON1CCN(C(C)C)CC1,CC(=O)O[NH+]1CCN(C(C)C)CC1,947.1
methylthio,CSN1CCN(C(C)C)CC1,CS[NH+]1CCN(C(C)C)CC1,935.4
H,CC(C)N1CCNCC1,CC(C)N1CC[NH2+]CC1,956.2